Distorted molecules: calculated positions (Å) and forces (eV/Å, ±0.009); atoms in the order of the SMILES, hydrogens last

# OCCC1C=CNC=C1

Energy above the relaxed shape: 0.38 eV

atom x y z Fx Fy Fz
O1 -1.47 -0.46 1.92 0.07 0.27 -0.03
C2 -0.08 -0.78 1.82 -0.56 -1.33 0.61
C3 0.81 0.38 1.49 0.48 -0.13 -1.12
C4 0.74 0.83 0.00 1.77 -1.00 0.63
C5 1.28 -0.24 -0.92 -1.21 -1.44 -1.53
C6 0.48 -0.94 -1.81 1.14 3.90 3.95
N7 -0.85 -0.60 -1.89 -1.58 -1.31 -2.31
C8 -1.32 0.58 -1.35 0.12 0.21 0.55
C9 -0.59 1.24 -0.45 -2.23 2.01 0.07
H10 -1.74 -0.08 1.08 0.12 -0.09 0.13
H11 0.02 -1.62 1.09 0.27 0.54 0.21
H12 0.19 -1.19 2.81 -0.17 0.26 -0.52
H13 0.59 1.22 2.11 -0.29 0.51 0.55
H14 1.84 0.09 1.71 -0.12 0.04 -0.11
H15 1.42 1.68 -0.06 0.11 0.31 0.00
H16 2.32 -0.53 -0.87 0.06 0.13 0.10
H17 0.83 -1.69 -2.39 0.79 -2.03 -1.63
H18 -1.31 -0.96 -2.73 0.23 0.49 0.98
H19 -2.32 0.90 -1.66 0.41 -0.19 0.06
H20 -1.04 2.17 0.00 0.60 -1.14 -0.58

# CS(=O)(=O)CO/C=C/CF

Energy above the relaxed shape: 3.51 eV

atom x y z Fx Fy Fz
C1 -1.32 0.99 -2.24 6.30 -0.59 4.82
S2 -0.96 -0.73 -1.89 -5.09 -0.17 1.14
O3 -1.76 -0.92 -0.64 1.29 -0.62 -2.06
O4 -1.16 -1.61 -3.08 1.28 2.03 2.78
C5 0.66 -0.59 -1.25 1.57 -4.73 -9.41
O6 0.95 0.20 -0.35 1.41 5.37 4.75
C7 0.77 -0.26 0.87 -1.78 -3.68 0.75
C8 0.80 0.50 1.91 3.33 6.64 -2.70
C9 0.61 0.21 3.20 -4.48 -4.20 8.56
F10 1.69 0.17 4.09 1.06 0.30 -0.69
H11 -2.25 1.10 -2.44 -6.57 0.66 -0.81
H12 -0.90 1.63 -1.32 -1.25 -1.57 -2.10
H13 -0.79 1.18 -3.07 2.09 1.18 -3.01
H14 1.29 -0.36 -2.18 -0.65 0.20 0.57
H15 0.96 -1.59 -1.15 0.16 -1.64 0.79
H16 0.42 -1.37 0.95 0.68 2.00 -0.13
H17 1.24 1.63 1.82 -1.20 -2.52 -0.52
H18 -0.13 0.80 3.86 0.91 -0.04 -1.87
H19 0.11 -0.84 3.38 0.94 1.38 -0.85

# BrC1=NNCC1

Energy above the relaxed shape: 0.64 eV

atom x y z Fx Fy Fz
Br1 -0.67 1.47 2.57 0.03 1.04 1.53
C2 0.01 0.89 1.01 -5.05 -3.56 -0.55
N3 1.02 1.14 0.38 3.66 1.52 -1.50
N4 1.01 0.49 -0.86 1.88 -0.45 -0.58
C5 0.14 -0.68 -0.72 -0.25 -1.68 -0.40
C6 -0.94 -0.17 0.26 2.67 0.00 -0.03
H7 2.02 0.22 -1.09 -2.02 0.64 0.51
H8 -0.30 -1.04 -1.70 0.62 0.73 0.90
H9 0.73 -1.56 -0.31 -0.80 0.91 -0.16
H10 -1.73 0.30 -0.30 -0.61 0.56 -0.05
H11 -1.31 -0.99 0.86 -0.14 0.28 0.34

# O=C(O)CNC(=O)COP(=O)(O)O

Energy above the relaxed shape: 0.29 eV

atom x y z Fx Fy Fz
O1 1.23 -1.13 1.32 -0.10 -0.45 0.08
C2 2.17 -0.57 0.80 -0.44 -0.02 0.91
O3 3.43 -0.94 1.02 -0.03 0.10 -0.18
C4 2.03 0.63 -0.06 3.10 -1.31 -3.70
N5 0.77 0.86 -0.60 -1.15 0.58 0.62
C6 0.23 0.03 -1.53 0.16 -0.20 -0.11
O7 0.88 -0.82 -2.12 -0.04 0.04 0.05
C8 -1.27 0.21 -1.75 0.00 0.04 -0.01
O9 -2.00 -0.43 -0.69 0.03 -0.01 -0.06
P10 -2.12 0.25 0.73 -0.03 0.01 0.06
O11 -1.62 1.63 0.74 -0.02 0.02 0.01
O12 -3.63 0.14 1.12 0.02 0.00 -0.01
O13 -1.46 -0.77 1.71 0.01 0.00 0.00
H14 3.41 -1.68 1.64 -0.04 0.01 -0.03
H15 2.75 0.40 -0.99 -1.31 0.41 1.87
H16 2.48 1.48 0.38 0.09 0.82 0.67
H17 0.13 1.43 -0.05 -0.25 -0.04 -0.18
H18 -1.54 -0.31 -2.67 0.01 0.01 0.01
H19 -1.54 1.26 -1.81 -0.01 0.01 0.00
H20 -3.91 -0.75 1.34 -0.01 -0.01 0.01
H21 -0.50 -0.91 1.55 0.01 -0.01 0.01

# C=C(CO/C=C\CC#N)[S@](C)=O

Energy above the relaxed shape: 0.51 eV

atom x y z Fx Fy Fz
C1 -0.92 -1.13 2.56 -0.06 0.01 0.00
C2 -0.75 -1.38 1.26 0.26 0.00 0.20
C3 0.55 -1.79 0.65 2.22 -0.45 2.24
O4 1.09 -0.82 -0.25 -0.03 -0.23 0.25
C5 1.49 0.34 0.35 0.00 0.08 0.07
C6 1.81 1.42 -0.36 -0.02 -0.03 -0.01
C7 1.73 1.46 -1.86 0.02 0.02 -0.02
C8 0.56 2.22 -2.31 0.00 0.01 -0.01
N9 -0.38 2.81 -2.65 0.01 -0.01 0.00
S10 -2.23 -1.39 0.25 -0.04 0.00 -0.04
C11 -1.86 0.06 -0.74 0.01 -0.01 0.00
O12 -3.36 -1.03 1.13 0.03 -0.01 -0.01
H13 -0.08 -1.18 3.25 0.01 -0.01 -0.02
H14 -1.90 -0.90 2.95 0.00 0.00 -0.01
H15 0.43 -2.69 0.04 0.14 -0.04 0.12
H16 1.42 -2.04 1.60 -2.53 0.69 -2.75
H17 1.54 0.32 1.43 0.00 -0.02 -0.04
H18 2.13 2.30 0.18 0.00 0.00 0.00
H19 2.62 1.93 -2.28 -0.01 0.00 0.00
H20 1.67 0.46 -2.26 0.00 -0.01 -0.01
H21 -1.71 0.91 -0.08 0.00 0.01 0.01
H22 -2.73 0.22 -1.38 -0.01 0.00 0.00
H23 -0.98 -0.13 -1.34 0.00 0.00 0.00

# C=C[C@H](C#N)OC(=O)Cc1cccs1

Energy above the relaxed shape: 7.99 eV

atom x y z Fx Fy Fz
C1 3.17 -0.92 -1.04 -4.56 2.38 18.26
C2 2.29 0.01 -0.33 3.15 0.30 -8.64
C3 2.10 0.30 1.04 -3.35 -14.49 -0.71
C4 2.84 -0.77 1.86 1.56 -4.51 4.18
N5 3.28 -1.69 2.56 -2.45 5.58 -4.34
O6 0.66 0.02 1.30 0.68 3.02 -0.62
C7 -0.04 1.24 1.04 9.96 3.37 0.35
O8 0.64 2.35 0.83 -4.03 -5.22 0.60
C9 -1.34 0.99 1.27 -9.73 2.23 0.09
C10 -2.10 0.51 0.02 0.55 -1.19 -0.62
C11 -2.46 -0.78 -0.27 -0.97 10.72 -10.36
C12 -2.79 -0.89 -1.71 -2.47 -7.29 2.91
C13 -2.87 0.16 -2.42 3.80 2.36 9.74
S14 -2.26 1.44 -1.39 -0.02 2.02 -0.90
H15 3.34 -1.10 -1.90 1.88 -1.62 -11.66
H16 3.53 -1.70 -0.20 -0.30 1.51 -2.48
H17 1.94 0.91 -1.03 0.29 -1.99 1.54
H18 2.36 1.12 1.27 3.21 11.60 3.52
H19 -1.69 0.32 2.04 1.06 -0.85 0.51
H20 -1.98 1.93 1.61 1.75 -1.13 -0.73
H21 -2.36 -1.43 0.30 1.30 -10.54 8.75
H22 -3.28 -1.88 -2.10 1.33 1.65 0.78
H23 -3.08 0.36 -3.28 -2.64 2.08 -10.17

# C=CO[C@H](Br)/C=C/C=O

Energy above the relaxed shape: 5.88 eV

atom x y z Fx Fy Fz
C1 1.83 2.41 0.48 3.13 2.14 1.52
C2 1.53 1.36 1.22 -5.84 0.23 -8.98
O3 0.36 0.45 0.78 3.62 1.98 2.11
C4 -0.05 0.49 -0.54 11.34 14.72 5.48
Br5 -1.43 2.01 -0.69 -0.47 1.04 -0.18
C6 -0.77 -0.44 -0.69 -12.83 -22.30 -4.41
C7 -0.95 -1.79 0.00 0.33 7.47 -3.51
C8 -1.66 -2.93 -0.41 -0.09 8.53 -7.47
O9 -1.67 -3.92 0.10 -0.44 -9.84 5.68
H10 2.71 3.09 0.92 -2.17 -1.60 -1.16
H11 1.39 2.74 -0.44 -0.18 -0.17 -0.18
H12 1.79 1.17 2.10 2.29 -2.04 7.25
H13 0.73 0.91 -1.16 -0.21 -0.54 -0.63
H14 -1.18 -0.68 -1.67 -0.18 0.97 -0.24
H15 -0.50 -1.84 0.86 2.56 -0.42 5.20
H16 -2.01 -2.79 -1.45 -0.85 -0.15 -0.49

# C#CC[C@H]1CC[C@H]1CN

Energy above the relaxed shape: 0.96 eV

atom x y z Fx Fy Fz
C1 -2.29 3.03 0.70 -2.65 6.60 1.88
C2 -1.85 2.01 0.42 3.10 -8.28 -2.20
C3 -1.26 0.62 0.08 1.14 3.54 1.66
C4 0.26 0.75 -0.11 -0.46 0.03 -1.38
C5 1.04 0.98 1.19 -0.31 -0.48 0.25
C6 1.27 -0.57 1.21 1.11 -0.31 0.87
C7 0.94 -0.67 -0.31 1.44 4.41 3.46
C8 0.25 -1.79 -0.76 -2.49 -5.29 -0.32
N9 -0.15 -1.61 -2.12 -1.32 -0.13 -0.93
H10 -2.66 3.99 0.99 0.09 -0.37 -0.17
H11 -1.48 -0.04 0.89 -0.21 -0.59 1.07
H12 -1.67 0.20 -0.75 -1.17 -0.66 -2.23
H13 0.45 1.49 -0.91 -0.18 -0.53 0.42
H14 1.94 1.57 1.06 -0.17 -0.26 0.00
H15 0.44 1.39 2.03 0.35 -0.15 -0.35
H16 2.29 -0.91 1.54 -0.91 0.21 -0.30
H17 0.52 -1.07 1.83 0.17 0.08 -0.20
H18 1.85 -0.51 -0.81 0.99 0.09 -0.91
H19 0.84 -2.75 -0.61 -0.26 1.09 -0.03
H20 -0.68 -2.02 -0.16 0.67 0.55 -0.38
H21 0.65 -1.54 -2.69 1.40 0.54 -0.78
H22 -0.62 -2.40 -2.55 -0.34 -0.10 0.56